# Enthalpies of homolysis, computed (gas phase, 298.15 K, ±2 kJ/mol)

## CCCCCCCC(=O)OC

bond: radicals formed, enthalpy of homolysis (kJ/mol)
C-H: [CH2]CCCCCCC(=O)OC + [H], 424.2
C-O: CCCCCCC[C]=O + C[O], 419.7
C-H: CCCCC[CH]CC(=O)OC + [H], 419.0
C-H: CCCC[CH]CCC(=O)OC + [H], 415.6
C-H: [CH2]OC(=O)CCCCCCC + [H], 415.6
C-H: CCC[CH]CCCC(=O)OC + [H], 414.4
C-H: C[CH]CCCCCC(=O)OC + [H], 412.9
C-H: CC[CH]CCCCC(=O)OC + [H], 412.8
C-C: [CH2]CCCCCC + CO[C]=O, 394.2
C-H: CCCCCC[CH]C(=O)OC + [H], 393.2
C-C: [CH3] + [CH2]CCCCCC(=O)OC, 374.5
C-C: [CH2]CCCC + [CH2]CC(=O)OC, 373.6
C-C: [CH2]CCC + [CH2]CCC(=O)OC, 373.6
C-C: [CH2]CC + [CH2]CCCC(=O)OC, 371.8
C-C: [CH2]C + [CH2]CCCCC(=O)OC, 370.4
C-O: CCCCCCCC([O])=O + [CH3], 365.8
C-C: [CH2]CCCCC + [CH2]C(=O)OC, 360.1

## CC#CCC(=O)Cl

C-C: [CH3] + [C]#CCC(=O)Cl, 531.6
C-C: [C]#CC + [CH2]C(=O)Cl, 492.9
C-H: [CH2]C#CCC(=O)Cl + [H], 383.4
C-Cl: CC#CC[C]=O + [Cl], 351.4
C-H: CC#C[CH]C(=O)Cl + [H], 349.1
C-C: [CH2]C#CC + O=[C]Cl, 306.3

## OCCS

O-H: [O]CCS + [H], 445.2
C-O: [OH] + [CH2]CS, 396.9
C-H: OC[CH]S + [H], 394.8
C-H: O[CH]CS + [H], 393.9
S-H: OCC[S] + [H], 365.2
C-C: [CH2]O + [CH2]S, 343.3
C-S: [CH2]CO + [SH], 320.0

## O=C1CC(Br)C(=O)O1

C-H: O=C1[CH]C(Br)C(=O)O1 + [H], 394.5
C-H: O=C1C[C](Br)C(=O)O1 + [H], 376.9
C-Br: O=C1[CH]CC(=O)O1 + [Br], 248.4

## O=C1CC(c2ccc([N+](=O)[O-])cc2)CO1

C-H: O=C1CC(c2c[c]c([N+](=O)[O-])cc2)CO1 + [H], 484.0
C-H: O=C1CC(c2[c]cc([N+](=O)[O-])cc2)CO1 + [H], 471.5
C-C: O=C1C[CH]CO1 + O=[N+]([O-])c1cc[c]cc1, 422.1
C-H: O=C1CC(c2ccc([N+](=O)[O-])cc2)[CH]O1 + [H], 405.0
C-H: O=C1[CH]C(c2ccc([N+](=O)[O-])cc2)CO1 + [H], 400.5
C-H: O=C1C[C](c2ccc([N+](=O)[O-])cc2)CO1 + [H], 354.6
C-N: O=C1CC(c2cc[c]cc2)CO1 + O=[N+][O-], 306.4

## C[Si](C)(C)OC=CC(N)=O

C-O: C[Si](C)(C)[O] + [CH]=CC(N)=O, 472.3
C-H: C[Si](C)(C)OC=[C]C(N)=O + [H], 469.5
N-H: C[Si](C)(C)OC=CC([NH])=O + [H], 463.3
C-H: C[Si](C)(C)O[C]=CC(N)=O + [H], 444.3
C-C: [CH]=CO[Si](C)(C)C + N[C]=O, 428.9
C-H: [CH2][Si](C)(C)OC=CC(N)=O + [H], 424.2
O-Si: C[Si](C)C + NC(=O)C=C[O], 415.3
C-N: C[Si](C)(C)OC=C[C]=O + [NH2], 404.9
C-Si: [CH3] + C[Si](C)OC=CC(N)=O, 397.6